Calculated acidities of C=Cc1ccccc1OC(C)=O (isolated molecules, 298.15 K, ±2 kJ/mol)

{"ion_formed": "C=Cc1ccccc1OC([CH2-])=O", "atom": "C", "deprotonation_enthalpy_kj_per_mol": 1507}